## Conformers (computed, gas phase, atoms numbered as in the SMILES, hydrogens last, ±0.1 kcal/mol)

### C=CC(=N)COc1ccccc1

conformer: shape, energy above the lowest (kcal/mol)
1: C1-C2-C3-N4 179°; C2-C3-C5-O6 -177°; C3-C5-O6-C7 84°; C5-O6-C7-C8 -12°, 0.00
2: C1-C2-C3-N4 -177°; C2-C3-C5-O6 53°; C3-C5-O6-C7 72°; C5-O6-C7-C8 -179°, 0.92
3: C1-C2-C3-N4 0°; C2-C3-C5-O6 -180°; C3-C5-O6-C7 180°; C5-O6-C7-C8 0°, 1.40
4: C1-C2-C3-N4 -5°; C2-C3-C5-O6 -178°; C3-C5-O6-C7 84°; C5-O6-C7-C8 168°, 1.50
5: C1-C2-C3-N4 176°; C2-C3-C5-O6 -62°; C3-C5-O6-C7 178°; C5-O6-C7-C8 2°, 1.77

### C=CC(=N)C[S@@](C)=O

1: C1-C2-C3-N4 -170°; C2-C3-C5-S6 -82°; C3-C5-S6-C7 -42°, 0.00
2: C1-C2-C3-N4 175°; C2-C3-C5-S6 81°; C3-C5-S6-C7 78°, 0.55
3: C1-C2-C3-N4 172°; C2-C3-C5-S6 84°; C3-C5-S6-C7 169°, 0.93
4: C1-C2-C3-N4 36°; C2-C3-C5-S6 -77°; C3-C5-S6-C7 -59°, 1.04
5: C1-C2-C3-N4 -179°; C2-C3-C5-S6 171°; C3-C5-S6-C7 75°, 1.32

### C=CC(=N)Cc1ccc(C(F)(F)F)cc1

1: C1-C2-C3-N4 180°; C2-C3-C5-C6 -180°; C3-C5-C6-C7 -89°; C8-C9-C10-F11 89°, 0.00
2: C1-C2-C3-N4 179°; C2-C3-C5-C6 76°; C3-C5-C6-C7 53°; C8-C9-C10-F11 90°, 0.34
3: C1-C2-C3-N4 -179°; C2-C3-C5-C6 -75°; C3-C5-C6-C7 132°; C8-C9-C10-F11 46°, 0.36
4: C1-C2-C3-N4 31°; C2-C3-C5-C6 -71°; C3-C5-C6-C7 116°; C8-C9-C10-F11 31°, 1.82

### C=CC(C)=N

1: C1-C2-C3-C4 0°, 0.00
2: C1-C2-C3-C4 0°, 0.10
3: C1-C2-C3-C4 -172°, 2.09
4: C1-C2-C3-C4 148°, 2.18

### C=CCC(=N)C(C)=O

1: C1-C2-C3-C4 109°; C2-C3-C4-N5 -16°; C3-C4-C6-C7 178°, 0.00
2: C1-C2-C3-C4 114°; C2-C3-C4-N5 -107°; C3-C4-C6-C7 -177°, 0.95
3: C1-C2-C3-C4 110°; C2-C3-C4-N5 99°; C3-C4-C6-C7 170°, 1.39

### C=CCC(=N)C(N)=O

1: C1-C2-C3-C4 107°; C2-C3-C4-N5 -16°; C3-C4-C6-N7 176°; C4-C6-N7-H15 3°, 0.00
2: C1-C2-C3-C4 115°; C2-C3-C4-N5 -108°; C3-C4-C6-N7 -177°; C4-C6-N7-H15 -179°, 0.88
3: C1-C2-C3-C4 106°; C2-C3-C4-N5 97°; C3-C4-C6-N7 169°; C4-C6-N7-H15 174°, 1.52
4: C1-C2-C3-C4 -11°; C2-C3-C4-N5 96°; C3-C4-C6-N7 170°; C4-C6-N7-H15 8°, 1.83